**Enthalpies of isomers (calculated, isolated molecules, 298.15 K)**

C7H10O (±0.008 eV):

isomer: ΔH relative to the lowest isomer listed (eV)
C=C(/C=C/C=O)CC: 0.000
C=C(/C=C\C=O)CC: 0.215

C11H16O3 (±0.01 eV):

C=C[C@@H](OC/C=C/OC(C)=O)C(=C)C: 0.000
C=C[C@@H](OC/C=C\OC(C)=O)C(=C)C: 0.019

C8H11FO3 (±0.01 eV):

COC(=O)[C@@H]1C[C@H](C=O)C[C@H]1F: 0.000
COC(=O)[C@@H]1C[C@@H](C=O)C[C@@H]1F: 0.031
COC(=O)[C@@H]1C[C@@H](C=O)C[C@H]1F: 0.052
COC(=O)[C@@H]1C[C@H](C=O)C[C@@H]1F: 0.084

C16H23N (±0.012 eV):

c1ccc(NC[C@@]23CCCCC[C@@H]2CC3)cc1: 0.000
c1ccc(NC[C@@]23CCCCC[C@H]2CC3)cc1: 0.077

C11H14O2 (±0.01 eV):

CO[C@@H]1C[C@H]1OCc1ccccc1: 0.000
CO[C@@H]1C[C@@H]1OCc1ccccc1: 0.102

C9H17NOS2 (±0.01 eV):

N[C@@H]1S[C@H]2C[C@@H](O)CCC[C@@H]2[C@H]1S: 0.000
N[C@@H]1S[C@@H]2C[C@@H](O)CCC[C@H]2[C@@H]1S: 0.039
N[C@@H]1S[C@H]2C[C@@H](O)CCC[C@@H]2[C@@H]1S: 0.071
N[C@@H]1S[C@@H]2C[C@H](O)CCC[C@H]2[C@H]1S: 0.089

C6H12O5S (±0.02 eV):

O=S(=O)(O)O[C@@H]1CCC[C@@H](O)C1: 0.000
CC(=O)O[C@@H](CCO)S(C)(=O)=O: 0.405
CO[C@@H]1CCC[C@@H]1OS(=O)(=O)O: 0.516
CO[C@@H](CS(C)(=O)=O)OC(C)=O: 0.525

C10H10ClNO (±0.01 eV):

CC(=O)[C@@H]1N[C@H]1c1ccc(Cl)cc1: 0.000
CC(=O)[C@@H]1N[C@@H]1c1ccc(Cl)cc1: 0.146